Calculated heats of reaction (gas phase, 298.15 K, machine-learned potential, ±4 kJ/mol)

reaction,type,reaction enthalpy (kJ/mol),Gibbs energy of reaction (kJ/mol)
Sc1ccc2cccnc2c1 + chlorine (ClCl) -> Sc1ccc2cccnc2c1Cl + hydrogen chloride (Cl),chlorination of the aromatic ring,-116,-113
c1cc2ccc(C3CC3)nc2cc1C1CC1 + chlorine (ClCl) -> Clc1cc(C2CC2)nc2cc(C3CC3)ccc12 + hydrogen chloride (Cl),chlorination of the aromatic ring,-125,-122
c1ccc(-c2ccc3cccnc3c2)cc1 + chlorine (ClCl) -> Clc1c(-c2ccccc2)ccc2cccnc12 + hydrogen chloride (Cl),chlorination of the aromatic ring,-106,-103
c1ccc(Cc2ccc3ccccc3n2)cc1 + methane (C) -> Cc1ccc2ccccc2n1 + toluene (Cc1ccccc1),exchange of groups with methane,12,-4
c1ccc(Cc2ccc3cccnc3c2)cc1 + methane (C) -> Cc1ccc2cccnc2c1 + toluene (Cc1ccccc1),exchange of groups with methane,12,-4
c1ccc2nc(C3CC3)ccc2c1 + hydrogen ([H][H]) -> CCCc1ccc2ccccc2n1,opening of the three-membered ring with hydrogen,-142,-111
c1ccc2ncccc2c1 + nitric acid (O[N+](=O)[O-]) -> O=[N+]([O-])c1ccnc2ccccc12 + water (O),nitration of the aromatic ring with nitric acid,-105,-100
Brc1cc2ccc(-c3ccccc3)cc2o1 + nitric acid (O[N+](=O)[O-]) -> O=[N+]([O-])c1cccc(-c2ccc3cc(Br)oc3c2)c1 + water (O),nitration of the aromatic ring with nitric acid,-127,-120
Brc1cc2ccc(Cc3ccccc3)cc2o1 + nitric acid (O[N+](=O)[O-]) -> O=[N+]([O-])c1cc2cc(Br)oc2cc1Cc1ccccc1 + water (O),nitration of the aromatic ring with nitric acid,-117,-109
Brc1cc2ccccc2o1 + nitric acid (O[N+](=O)[O-]) -> O=[N+]([O-])c1cccc2oc(Br)cc12 + water (O),nitration of the aromatic ring with nitric acid,-125,-119
Brc1ccc2cc(Cc3ccccc3)oc2c1 + chlorine (ClCl) -> Clc1c(Br)ccc2cc(Cc3ccccc3)oc12 + hydrogen chloride (Cl),chlorination of the aromatic ring,-109,-106
Brc1ccc2ccoc2c1 + nitric acid (O[N+](=O)[O-]) -> O=[N+]([O-])c1cc2ccc(Br)cc2o1 + water (O),nitration of the aromatic ring with nitric acid,-100,-95